Calculated bond lengths and angles (isolated molecules, atoms numbered as in the SMILES, hydrogens last)

**C#CC[P@@H][N+](=O)[O-]**

{"bond": "C1#C2", "length_angstrom": 1.205}
{"bond": "C2-C3", "length_angstrom": 1.457}
{"bond": "C3-P4", "length_angstrom": 1.847}
{"bond": "P4-N5", "length_angstrom": 1.830}
{"bond": "N5=O6", "length_angstrom": 1.222}
{"bond": "N5-O7", "length_angstrom": 1.224}
{"bond": "C1-H8", "length_angstrom": 1.062}
{"bond": "C3-H9", "length_angstrom": 1.088}
{"bond": "C3-H10", "length_angstrom": 1.088}
{"bond": "P4-H11", "length_angstrom": 1.406}

{"angle": "C1-C2-C3", "value_degrees": 175.9}
{"angle": "C2-C3-P4", "value_degrees": 106.3}
{"angle": "C3-P4-N5", "value_degrees": 98.1}
{"angle": "P4-N5-O6", "value_degrees": 116.0}
{"angle": "P4-N5-O7", "value_degrees": 118.4}
{"angle": "O6-N5-O7", "value_degrees": 125.5}

**C[SiH2]CBr**

{"bond": "C1-Si2", "length_angstrom": 1.858}
{"bond": "Si2-C3", "length_angstrom": 1.878}
{"bond": "C3-Br4", "length_angstrom": 1.953}
{"bond": "C1-H5", "length_angstrom": 1.090}
{"bond": "C1-H6", "length_angstrom": 1.090}
{"bond": "C1-H7", "length_angstrom": 1.089}
{"bond": "Si2-H8", "length_angstrom": 1.481}
{"bond": "Si2-H9", "length_angstrom": 1.475}
{"bond": "C3-H10", "length_angstrom": 1.087}
{"bond": "C3-H11", "length_angstrom": 1.086}

{"angle": "C1-Si2-C3", "value_degrees": 110.7}
{"angle": "Si2-C3-Br4", "value_degrees": 109.6}

**CC(=O)C[C@@H]1C[C@@H]1C[C@H](O)NC(C)=O**

{"bond": "C1-C2", "length_angstrom": 1.507}
{"bond": "C2=O3", "length_angstrom": 1.211}
{"bond": "C2-C4", "length_angstrom": 1.517}
{"bond": "C4-C5", "length_angstrom": 1.511}
{"bond": "C5-C6", "length_angstrom": 1.504}
{"bond": "C6-C7", "length_angstrom": 1.512}
{"bond": "C7-C8", "length_angstrom": 1.509}
{"bond": "C8-C9", "length_angstrom": 1.516}
{"bond": "C9-O10", "length_angstrom": 1.408}
{"bond": "C9-N11", "length_angstrom": 1.451}
{"bond": "N11-C12", "length_angstrom": 1.358}
{"bond": "C12-C13", "length_angstrom": 1.506}
{"bond": "C12=O14", "length_angstrom": 1.224}
{"bond": "C7-C5", "length_angstrom": 1.504}
{"bond": "C1-H15", "length_angstrom": 1.090}
{"bond": "C1-H16", "length_angstrom": 1.085}
{"bond": "C1-H17", "length_angstrom": 1.091}
{"bond": "C4-H18", "length_angstrom": 1.088}
{"bond": "C4-H19", "length_angstrom": 1.094}
{"bond": "C5-H20", "length_angstrom": 1.082}
{"bond": "C6-H21", "length_angstrom": 1.083}
{"bond": "C6-H22", "length_angstrom": 1.080}
{"bond": "C7-H23", "length_angstrom": 1.081}
{"bond": "C8-H24", "length_angstrom": 1.091}
{"bond": "C8-H25", "length_angstrom": 1.090}
{"bond": "C9-H26", "length_angstrom": 1.091}
{"bond": "O10-H27", "length_angstrom": 0.965}
{"bond": "N11-H28", "length_angstrom": 1.005}
{"bond": "C13-H29", "length_angstrom": 1.087}
{"bond": "C13-H30", "length_angstrom": 1.087}
{"bond": "C13-H31", "length_angstrom": 1.088}

{"angle": "C1-C2-O3", "value_degrees": 121.8}
{"angle": "C1-C2-C4", "value_degrees": 117.1}
{"angle": "O3-C2-C4", "value_degrees": 121.1}
{"angle": "C2-C4-C5", "value_degrees": 113.2}
{"angle": "C4-C5-C6", "value_degrees": 119.7}
{"angle": "C4-C5-C7", "value_degrees": 120.7}
{"angle": "C6-C5-C7", "value_degrees": 60.4}
{"angle": "C5-C6-C7", "value_degrees": 59.8}
{"angle": "C6-C7-C8", "value_degrees": 120.9}
{"angle": "C6-C7-C5", "value_degrees": 59.8}
{"angle": "C8-C7-C5", "value_degrees": 121.2}
{"angle": "C7-C8-C9", "value_degrees": 112.4}
{"angle": "C8-C9-O10", "value_degrees": 108.2}
{"angle": "C8-C9-N11", "value_degrees": 110.3}